Calculated bonds broken and formed (isolated molecules, 298.15 K, bond dissociation enthalpies in kJ/mol, machine-learned potential, ±2 kJ/mol)

N#Cc1cccc(N)c1N + hydrogen chloride, Cl -> N#Cc1cccc(Cl)c1N + ammonia, N: ΔH 13.9 kJ/mol
  broken: C-N in N#Cc1cccc(N)c1N 442.3, Cl-H in hydrogen chloride, Cl 431.1
  formed: C-Cl in N#Cc1cccc(Cl)c1N 410.9, N-H in ammonia, N 448.6

C=CC=CC(=O)C(F)F + hydrogen fluoride, F -> C=CF + C=CC(=O)C(F)F: ΔH 77.4 kJ/mol
  broken: C-C in C=CC=CC(=O)C(F)F 492.9, F-H in hydrogen fluoride, F 570.3
  formed: C-F in C=CF 519.4, C-H in C=CC(=O)C(F)F 466.4